# Enthalpies of isomers of C13H14N4O2 (computed, isolated molecules, 298.15 K, machine-learned potential, ±3 kJ/mol)

{"isomer": "CC(=O)N[C@](C=O)(Nc1cn[nH]c1)c1ccccc1", "delta_h_relative_to_the_lowest_isomer_listed_kj_per_mol": 0}
{"isomer": "CC(=O)[C@]1(Oc2ccn[nH]2)CCc2nccnc2C1", "delta_h_relative_to_the_lowest_isomer_listed_kj_per_mol": 32}
{"isomer": "CN(C(=O)Nc1cccc(NO)c1)c1ccccn1", "delta_h_relative_to_the_lowest_isomer_listed_kj_per_mol": 36}
{"isomer": "N#C[C@H](/N=N/C1CCCC1)c1ccc([N+](=O)[O-])cc1", "delta_h_relative_to_the_lowest_isomer_listed_kj_per_mol": 359}